**Computed conformers of NC(=O)N(N)C1CCC1 (gas phase, atoms numbered as in the SMILES, hydrogens last, ±0.1 kcal/mol)**

{"conformer": "1", "shape": "H10-N1-C2-O3 169°; N1-C2-N4-N5 -17°; C2-N4-N5-H12 -95°; C2-N4-C6-C7 -164°", "relative_energy_kcal_per_mol": 0.00}
{"conformer": "2", "shape": "H10-N1-C2-O3 -165°; N1-C2-N4-N5 -4°; C2-N4-N5-H12 -123°; C2-N4-C6-C7 -54°", "relative_energy_kcal_per_mol": 0.87}
{"conformer": "3", "shape": "H10-N1-C2-O3 14°; N1-C2-N4-N5 15°; C2-N4-N5-H12 -132°; C2-N4-C6-C7 -108°", "relative_energy_kcal_per_mol": 1.52}
{"conformer": "4", "shape": "H10-N1-C2-O3 155°; N1-C2-N4-N5 -166°; C2-N4-N5-H12 26°; C2-N4-C6-C7 74°", "relative_energy_kcal_per_mol": 1.70}